## Enthalpies of isomers (computed, isolated molecules, 298.15 K, from a machine-learned potential, ±2 kJ/mol)

### C8H9F3OS

{"isomer": "CS[C@@H]1C=C[C@H](OC(F)(F)F)C=C1", "delta_h_relative_to_the_lowest_isomer_listed_kj_per_mol": 0}
{"isomer": "C=C[C@H](S/C=C/C(C)=O)C(F)(F)F", "delta_h_relative_to_the_lowest_isomer_listed_kj_per_mol": 29}
{"isomer": "CS/C=C/C=C/C=C\\OC(F)(F)F", "delta_h_relative_to_the_lowest_isomer_listed_kj_per_mol": 60}

### C8H17NO

{"isomer": "NC[C@H]1CCC[C@@H](CO)C1", "delta_h_relative_to_the_lowest_isomer_listed_kj_per_mol": 0}
{"isomer": "CO[C@@H]1CC[C@@H](CN)CC1", "delta_h_relative_to_the_lowest_isomer_listed_kj_per_mol": 35}
{"isomer": "CC(=O)C[C@H](C)CN(C)C", "delta_h_relative_to_the_lowest_isomer_listed_kj_per_mol": 36}
{"isomer": "CC(C)(C)C/N=C/CCO", "delta_h_relative_to_the_lowest_isomer_listed_kj_per_mol": 37}
{"isomer": "CCO[C@H]1CCCNCC1", "delta_h_relative_to_the_lowest_isomer_listed_kj_per_mol": 74}
{"isomer": "C[N+](C)([O-])CCC1CCC1", "delta_h_relative_to_the_lowest_isomer_listed_kj_per_mol": 317}

### C13H13NO

{"isomer": "N#C[C@H]1CCC(=O)[C@H](c2ccccc2)C1", "delta_h_relative_to_the_lowest_isomer_listed_kj_per_mol": 0}
{"isomer": "N#C[C@H]1C[C@@H](c2ccccc2)CCC1=O", "delta_h_relative_to_the_lowest_isomer_listed_kj_per_mol": 8}
{"isomer": "C#C[C@H]1CCN(c2ccccc2)C(=O)C1", "delta_h_relative_to_the_lowest_isomer_listed_kj_per_mol": 133}
{"isomer": "C#CN1CC[C@H](c2ccccc2)CC1=O", "delta_h_relative_to_the_lowest_isomer_listed_kj_per_mol": 151}
{"isomer": "CC#C[C@H]1CC[C@@H](c2ccncc2)C1=O", "delta_h_relative_to_the_lowest_isomer_listed_kj_per_mol": 164}
{"isomer": "CC#C[C@H]1NC(=O)[C@@H]1c1ccc(C)cc1", "delta_h_relative_to_the_lowest_isomer_listed_kj_per_mol": 165}
{"isomer": "CC#C[C@H]1C(=O)N[C@H]1Cc1ccccc1", "delta_h_relative_to_the_lowest_isomer_listed_kj_per_mol": 166}
{"isomer": "C#CC[C@H]1C(=O)N[C@@H]1Cc1ccccc1", "delta_h_relative_to_the_lowest_isomer_listed_kj_per_mol": 175}